Calculated forces (nN, ±0.014) and positions (pm), a distorted molecule. Atoms in the order of the SMILES, hydrogens last

## CN(C)/C=C\C=N/c1ccco1

Energy above the relaxed shape: 1644 zJ

C1: force (-4.837, -7.405, -5.994); at (-366.4, 105.0, 136.8)
N2: force (-10.650, 0.219, 5.484); at (-257.5, 54.5, 32.8)
C3: force (1.943, -0.400, -2.925); at (-294.6, -66.0, -40.2)
C4: force (14.657, -17.248, -13.437); at (-148.3, 93.5, 87.2)
C5: force (-3.828, -0.336, 2.121); at (-11.5, 45.4, 43.3)
C6: force (-2.976, 17.530, 8.225); at (4.8, -90.5, -31.7)
N7: force (22.724, -5.611, -6.752); at (104.1, -133.2, -77.0)
C8: force (-16.069, 7.455, 3.156); at (248.9, -82.4, -70.5)
C9: force (5.230, -14.706, -5.136); at (363.5, -126.4, -98.4)
C10: force (3.165, 15.873, 3.549); at (465.2, -48.4, -76.0)
C11: force (-7.560, -39.055, -11.085); at (392.4, 87.4, -30.2)
O12: force (-1.225, -2.227, -0.641); at (265.1, 57.8, -26.8)
H13: force (2.642, 2.857, 0.804); at (-467.3, 103.6, 79.4)
H14: force (0.577, 3.775, 1.111); at (-328.7, 177.9, 198.0)
H15: force (2.149, -0.780, 0.432); at (-406.9, 26.5, 203.0)
H16: force (-0.659, 4.616, -0.139); at (-281.3, -179.6, -1.2)
H17: force (-1.948, -1.132, 0.868); at (-220.3, -56.1, -126.1)
H18: force (1.939, -1.237, 0.858); at (-398.3, -42.7, -79.8)
H19: force (0.737, 15.592, 10.745); at (-132.4, 166.0, 136.7)
H20: force (-4.655, -2.351, -1.479); at (88.8, 100.9, 80.3)
H21: force (-11.007, -7.948, 0.439); at (-46.9, -168.9, -35.2)
H22: force (-2.171, 2.889, 0.835); at (392.8, -233.1, -134.0)
H23: force (-0.637, -1.216, 0.410); at (569.1, -40.9, -107.2)
H24: force (12.457, 30.845, 8.550); at (423.9, 160.0, -10.5)